**Proton affinities, computed (gas phase, 298.15 K, ±0.02 eV)**

Nc1ccc(C(O)C=CC(=O)CF)cc1

ion formed: atom, proton affinity (eV)
Nc1ccc(C(O)C=CC(=[OH+])CF)cc1: O, 9.309
[NH3+]c1ccc(C(O)C=CC(=O)CF)cc1: N, 9.121

Nc1ccc(C(O)C=CC=O)cc1

Nc1ccc(C(O)C=CC=[OH+])cc1: O, 9.223
[NH3+]c1ccc(C(O)C=CC=O)cc1: N, 9.112

O=C(C=CC(O)C(F)F)CO

OCC(=[OH+])C=CC(O)C(F)F: O, 8.783

O=C(C=CC(O)C1CC1)c1ccc(F)cc1

OC(C=CC(=[OH+])c1ccc(F)cc1)C1CC1: O, 9.414

O=C(C=CC(O)CCO)C(F)(F)F

O=C(C=CC(O)CC[OH2+])C(F)(F)F: O, 8.660
O=C(C=CC([OH2+])CCO)C(F)(F)F: O, 8.562
OCCC(O)C=CC(=[OH+])C(F)(F)F: O, 8.459

O=C(C=CC(O)CF)C(F)(F)F

OC(C=CC(=[OH+])C(F)(F)F)CF: O, 8.072

O=C(C=CC(O)Cc1ccccc1)C(F)F

OC(C=CC(=[OH+])C(F)F)Cc1ccccc1: O, 8.568

O=C(C=CC(O)F)CCl

OC(F)C=CC(=[OH+])CCl: O, 8.569